Dissociation curves (computed, isolated molecules, molecules kept rigid in the shapes that they have in contact, zero with the same shapes far apart, machine-learned potential, ±0.4 kJ/mol)

**C=NO and ethanol, CCO, H···O**

distance (Å): energy (kJ/mol)
1.48: -10.4
1.68: -32.6
1.88: -37.4
2.08: -34.9
2.28: -29.8
2.58: -22.0
2.88: -15.6
3.38: -8.7
3.88: -5.0
4.88: -1.9
5.88: -0.7
7.88: -0.2

**OCC/C=N/O and acetaldehyde, CC=O, H···O**

1.54: -9.8
1.74: -25.0
1.94: -28.3
2.14: -26.6
2.34: -23.1
2.64: -17.6
2.94: -13.0
3.44: -7.9
3.94: -5.0
4.94: -2.3
5.94: -1.2
7.94: -0.5

**CC#CC(F)F and water, O, C···O**

2.73: -8.2
2.93: -15.8
3.13: -17.5
3.33: -16.6
3.53: -14.7
3.83: -11.7
4.13: -9.1
4.63: -6.0
5.13: -4.1
6.13: -2.2
7.13: -1.3
9.13: -0.6

**C=C(C)C=C=O and trimethylamine, CN(C)C, H···N**

1.84: -9.0
2.04: -17.5
2.24: -19.5
2.44: -18.4
2.64: -16.2
2.94: -12.5
3.24: -9.3
3.74: -5.7
4.24: -3.5
5.24: -1.5
6.24: -0.7
8.24: -0.2

**N=C=NCS and ethane, CC, S···C**

3.66: -5.5
3.86: -10.6
4.06: -11.7
4.26: -11.0
4.46: -9.6
4.76: -7.3
5.06: -5.3
5.56: -3.1
6.06: -1.8
7.06: -0.7
8.06: -0.3
10.06: -0.1

**C=CC/C=C/N and hydrogen chloride, Cl, N···H**

1.42: -12.8
1.62: -29.7
1.82: -33.4
2.02: -31.3
2.22: -27.2
2.52: -20.5
2.82: -15.0
3.32: -8.8
3.82: -5.4
4.82: -2.3
5.82: -1.1
7.82: -0.4